A relaxed molecule, calculated positions (bohr). Atoms in the order of the SMILES, hydrogens last

C=C[C@H](CO)C[C@@H](F)C=C

C1: at (-2.272, -4.553, 1.961)
C2: at (-2.279, -2.160, 1.172)
C3: at (-0.396, -0.213, 2.002)
C4: at (-1.593, 1.450, 4.047)
O5: at (-2.258, 0.069, 6.229)
C6: at (0.546, 1.459, -0.153)
C7: at (1.867, 0.041, -2.272)
F8: at (0.067, -1.281, -3.657)
C9: at (3.295, 1.774, -3.987)
C10: at (2.793, 2.082, -6.429)
H11: at (-3.714, -5.873, 1.372)
H12: at (-0.793, -5.255, 3.188)
H13: at (-3.772, -1.510, -0.075)
H14: at (1.215, -1.179, 2.867)
H15: at (-0.242, 2.877, 4.659)
H16: at (-3.238, 2.429, 3.254)
H17: at (-3.222, -1.373, 5.683)
H18: at (1.873, 2.845, 0.612)
H19: at (-1.015, 2.521, -0.993)
H20: at (3.147, -1.374, -1.479)
H21: at (4.816, 2.818, -3.097)
H22: at (3.888, 3.374, -7.568)
H23: at (1.287, 1.040, -7.332)

Bonds of each atom but hydrogen, with their lengths:
C1: C2 2.520, H11 2.042, H12 2.046
C2: C1 2.520, C3 2.833, H13 2.051
C3: C2 2.833, C4 2.895, C6 2.886, H14 2.068
C4: C3 2.895, O5 2.667, H15 2.058, H16 2.072
O5: C4 2.667, H17 1.818
C6: C3 2.886, C7 2.872, H18 2.066, H19 2.066
C7: C6 2.872, F8 2.628, C9 2.826, H20 2.066
F8: C7 2.628
C9: C7 2.826, C10 2.512, H21 2.048
C10: C9 2.512, H22 2.041, H23 2.042

Double bonds: C1=C2, C9=C10

C3 [C@H]: H14, C4, C6 anticlockwise seen from C2
C7 [C@@H]: H20, F8, C9 clockwise seen from C6